Calculated enthalpies of isomers of C8H7N5 (gas phase, 298.15 K, from a machine-learned potential, ±0.6 kcal/mol)

| isomer | ΔH relative to the lowest isomer listed (kcal/mol) |
| --- | --- |
| C(=N\c1nn[nH]n1)/c1ccccc1 | 18.8 |
| C(=N/c1ccccc1)/c1nnn[nH]1 | 23.9 |
| c1ccc(/N=N/c2cn[nH]n2)cc1 | 33.0 |
| C(=N\c1nc[nH]n1)/c1cccnc1 | 0.0 |
| c1nnnc2c3c(ncc12)NCC3 | 22.9 |
| C(=C\c1nn[nH]n1)/c1cccnc1 | 21.7 |
| c1cnnc(Cc2ccnnn2)c1 | 51.4 |
| C(=N\c1ccccc1)/n1cnnn1 | 25.3 |